**Dissociation curves (calculated, isolated molecules, molecules kept rigid in the shapes that they have in contact, zero with the same shapes far apart, from a machine-learned potential, ±0.4 kJ/mol)**

C[C@@H](O)[C@@H](O)Br and CN, H···N:

distance (Å)	energy (kJ/mol)
1.33	-16
1.53	-47
1.73	-54
1.93	-51
2.13	-43
2.43	-32
2.73	-22
3.23	-12
3.73	-7
4.73	-2
5.73	-1
7.73	0

COCCBr and S, O···S:

distance (Å)	energy (kJ/mol)
3.08	-5
3.28	-13
3.48	-14
3.68	-13
3.88	-11
4.18	-8
4.48	-6
4.98	-3
5.48	-2
6.48	-1
7.48	0
9.48	0

C[C@@H](C=O)C[SiH3] and CC(=O)O, O···H:

distance (Å)	energy (kJ/mol)
1.36	-9
1.56	-39
1.76	-46
1.96	-42
2.16	-36
2.46	-27
2.76	-20
3.26	-12
3.76	-7
4.76	-3
5.76	-2
7.76	-1

N#CCN=C=S and CNC, S···N:

distance (Å)	energy (kJ/mol)
3.28	-28
3.48	-33
3.68	-35
3.88	-34
4.08	-32
4.38	-28
4.68	-24
5.18	-17
5.68	-12
6.68	-5
7.68	-2
9.68	-1

Br[C@@H]1CCCO1 and Oc1ccccc1, O···H:

distance (Å)	energy (kJ/mol)
1.53	-9
1.73	-28
1.93	-32
2.13	-30
2.33	-26
2.63	-19
2.93	-14
3.43	-8
3.93	-5
4.93	-2
5.93	-1
7.93	0

N=C(N)CCN and COC=O, N···O:

distance (Å)	energy (kJ/mol)
2.74	-9
2.94	-18
3.14	-20
3.34	-19
3.54	-17
3.84	-14
4.14	-11
4.64	-7
5.14	-5
6.14	-3
7.14	-2
9.14	-1